**Effects of one substituent (computed, gas phase, 298.15 K, ±0.6 kcal/mol)**

**Bond dissociation enthalpy**

| substituent | molecule | product | bond dissociation enthalpy (kcal/mol) |
| --- | --- | --- | --- |
| isopropyl | CC(C)CNCC=O | CC(C)C[N]CC=O + [H] | 94.6 |
| phenyl | O=CCNCc1ccccc1 | O=CC[N]Cc1ccccc1 + [H] | 96.3 |
| vinyl | C=CCNCC=O | C=CC[N]CC=O + [H] | 96.3 |
| acetyl | CC(=O)CNCC=O | CC(=O)C[N]CC=O + [H] | 97.0 |
| cyano | N#CCNCC=O | N#CC[N]CC=O + [H] | 97.9 |
| dimethylamino | CN(C)CNCC=O | CN(C)C[N]CC=O + [H] | 97.9 |
| hydroxy | O=CCNCO | O=CC[N]CO + [H] | 99.0 |
| acetoxy | CC(=O)OCNCC=O | CC(=O)OC[N]CC=O + [H] | 100.6 |

**Hydrogenation of the C=O bond with [H][H]**

| substituent | molecule | product | reaction enthalpy (kcal/mol) |
| --- | --- | --- | --- |
| bromo | O=C(O)CCC(=O)CBr | O=C(O)CCC(O)CBr | -16.9 |
| hydroxy | O=C(O)CCC(=O)CO | O=C(O)CCC(O)CO | -14.3 |
| oxiranyl | O=C(O)CCC(=O)CC1CO1 | O=C(O)CCC(O)CC1CO1 | -14.0 |
| H | CC(=O)CCC(=O)O | CC(O)CCC(=O)O | -13.3 |
| benzyl | O=C(O)CCC(=O)CCc1ccccc1 | O=C(O)CCC(O)CCc1ccccc1 | -13.0 |
| carboxymethyl | O=C(O)CCC(=O)CCC(=O)O | O=C(O)CCC(O)CCC(=O)O | -10.7 |
| trimethylsilyl | C[Si](C)(C)CC(=O)CCC(=O)O | C[Si](C)(C)CC(O)CCC(=O)O | -7.6 |

**Imine formation with methylamine with CN**

| substituent | molecule | product | reaction enthalpy (kcal/mol) |
| --- | --- | --- | --- |
| aminomethyl | NCCC(N)CC=O | CN=CCC(N)CCN + O | -4.8 |
| chloro | NC(CCl)CC=O | CN=CCC(N)CCl + O | -4.7 |
| benzyl | NC(CC=O)CCc1ccccc1 | CN=CCC(N)CCc1ccccc1 + O | -4.0 |
| isopropyl | CC(C)CC(N)CC=O | CN=CCC(N)CC(C)C + O | -3.7 |
| cyclopropyl | NC(CC=O)CC1CC1 | CN=CCC(N)CC1CC1 + O | -3.3 |
| amino | NCC(N)CC=O | CN=CCC(N)CN + O | -3.2 |
| H | CC(N)CC=O | CN=CCC(C)N + O | -3.2 |